## Electron affinities of radicals, calculated (gas phase, 298.15 K, ±0.5 kcal/mol)

radical	anion	electron affinity (kcal/mol)
C=CCC1CC[C](S)C1=O	C=CCC1CC[C-](S)C1=O	40.4
C=CC[C]1CCC(S)C1=O	C=CC[C-]1CCC(S)C1=O	49.0
C=CC[C]1CCC(S(C)(=O)=O)C1=O	C=CC[C-]1CCC(S(C)(=O)=O)C1=O	54.3
[CH2]S(=O)(=O)C1CCC(CC=C)C1=O	C=CCC1CCC(S([CH2-])(=O)=O)C1=O	58.8
C=CCC1CCC([S])C1=O	C=CCC1CCC([S-])C1=O	60.5
C=CCC1CC[C](S(C)(=O)=O)C1=O	C=CCC1CC[C-](S(C)(=O)=O)C1=O	68.4